Calculated positions (Å), relaxed molecules. Atoms in no particular order

atom x y z
H1 -2.103 2.215 -1.025
H2 -2.845 -0.384 -0.267
H3 -1.733 3.340 1.394
C4 0.551 -0.818 -0.507
C5 -1.790 1.152 0.786
C6 1.441 -1.164 -1.528
C7 0.987 -0.829 0.819
H8 -1.744 -0.964 1.014
C9 -1.876 -0.245 0.210
O10 -1.141 -0.236 -2.045
H11 1.090 -1.145 -2.550
H12 3.437 -1.800 -2.014
H13 0.323 -0.537 1.621
H14 -3.534 2.032 -0.017
Cl15 4.789 -1.959 0.469
O16 -2.218 3.507 0.576
C17 -2.460 2.255 0.009
C18 -0.832 -0.427 -0.888
C19 2.744 -1.524 -1.234
H20 2.650 -1.171 2.144
C21 3.161 -1.522 0.094
O22 -1.198 1.398 1.815
C23 2.298 -1.174 1.123

Bonds of each atom but hydrogen, with their lengths:
C4: C6 1.398, C7 1.396, C18 1.487
C5: C9 1.514, C17 1.506, O22 1.212
C6: C4 1.398, H11 1.081, C19 1.383
C7: C4 1.396, H13 1.081, C23 1.389
C9: H2 1.089, C5 1.514, H8 1.087, C18 1.526
O10: C18 1.213
Cl15: C21 1.727
O16: H3 0.966, C17 1.396
C17: H1 1.095, C5 1.506, H14 1.097, O16 1.396
C18: C4 1.487, C9 1.526, O10 1.213
C19: C6 1.383, H12 1.079, C21 1.392
C21: Cl15 1.727, C19 1.392, C23 1.387
O22: C5 1.212
C23: C7 1.389, H20 1.080, C21 1.387

Double bonds: C5=O22, O10=C18
Aromatic bonds: C4:C6, C4:C7, C6:C19, C7:C23, C19:C21, C21:C23

SMILES: O=C(CO)CC(=O)c1ccc(Cl)cc1

Atoms in the order of the SMILES: O22, C5, C17, O16, C9, C18, O10, C4, C6, C19, C21, Cl15, C23, C7

atom x y z
H1 2.164 -3.129 -0.327
H2 -1.646 2.370 -0.295
H3 -0.687 1.441 2.077
C4 -0.462 0.608 1.407
H5 0.154 1.822 -3.521
H6 3.430 -1.901 -0.623
C7 -0.691 1.083 -1.700
O8 2.597 -0.411 1.255
H9 -0.030 3.031 -2.233
C10 1.925 -1.297 0.771
C11 -0.041 -0.610 2.224
H12 0.686 -0.308 2.977
H13 -0.906 -1.021 2.750
H14 1.793 -1.705 -1.295
C15 -1.745 1.337 -0.642
C16 2.372 -2.065 -0.443
C17 0.584 -1.694 1.357
H18 -1.626 -0.653 0.091
H19 0.764 -2.602 1.942
H20 -2.588 0.407 1.103
C21 -0.489 2.171 -2.721
O22 -0.047 0.054 -1.730
H23 -2.711 1.288 -1.154
H24 -1.448 2.502 -3.120
H25 0.390 0.923 0.801
C26 -1.672 0.352 0.510
H27 -0.072 -1.991 0.538

Bonds of each atom but hydrogen, with their lengths:
C4: H3 1.092, C11 1.526, H25 1.092, C26 1.528
C7: C15 1.515, C21 1.506, O22 1.214
O8: C10 1.213
C10: O8 1.213, C16 1.504, C17 1.516
C11: C4 1.526, H12 1.089, H13 1.093, C17 1.522
C15: H2 1.094, C7 1.515, H23 1.094, C26 1.517
C16: H1 1.090, H6 1.086, C10 1.504, H14 1.091
C17: C10 1.516, C11 1.522, H19 1.095, H27 1.091
C21: H5 1.084, C7 1.506, H9 1.090, H24 1.090
O22: C7 1.214
C26: C4 1.528, C15 1.517, H18 1.090, H20 1.093

Double bonds: C7=O22, O8=C10

SMILES: CC(=O)CCCCCC(C)=O

Atoms in the order of the SMILES: C21, C7, O22, C15, C26, C4, C11, C17, C10, C16, O8